Computed positions (Å) and forces (eV/Å, ±0.009), distorted molecules. Atoms in the order of the SMILES, hydrogens last

**C[Si](C)(C)[C@@H](C=O)/C=C/CO**

Energy above the relaxed shape: 1.490 eV

| atom | x (Å) | y (Å) | z (Å) | Fx (eV/Å) | Fy (eV/Å) | Fz (eV/Å) |
| --- | --- | --- | --- | --- | --- | --- |
| C1 | -1.049 | -1.084 | -1.826 | 2.570 | -0.995 | -0.805 |
| Si2 | 0.320 | 0.046 | -1.388 | 1.730 | 0.428 | -0.036 |
| C3 | 1.918 | -0.929 | -0.987 | -0.585 | 3.133 | 0.824 |
| C4 | 0.689 | 1.265 | -2.799 | 3.225 | -0.743 | 0.604 |
| C5 | -0.144 | 1.085 | 0.193 | -1.588 | -0.855 | -1.467 |
| C6 | -1.222 | 2.020 | -0.217 | 9.494 | 3.872 | -2.180 |
| O7 | -2.336 | 1.952 | -0.194 | -10.069 | -2.063 | 1.021 |
| C8 | -0.632 | 0.127 | 1.169 | 0.260 | -1.650 | 2.243 |
| C9 | 0.172 | -0.432 | 2.123 | -0.269 | 1.568 | -0.033 |
| C10 | -0.323 | -1.362 | 3.177 | -0.185 | 1.239 | 0.628 |
| O11 | -0.192 | -0.878 | 4.563 | -1.439 | 2.128 | -1.678 |
| H12 | -0.788 | -1.534 | -2.799 | -0.162 | 0.005 | 0.383 |
| H13 | -1.165 | -1.843 | -1.094 | -0.266 | -0.729 | 0.580 |
| H14 | -1.892 | -0.535 | -1.946 | -2.853 | 1.443 | -0.321 |
| H15 | 2.675 | -0.146 | -0.665 | -0.543 | -1.015 | -0.714 |
| H16 | 2.199 | -1.472 | -1.843 | 0.675 | -0.705 | -0.865 |
| H17 | 1.757 | -1.525 | -0.129 | -0.129 | -0.988 | 0.736 |
| H18 | 1.060 | 0.756 | -3.738 | -0.423 | 0.498 | 1.058 |
| H19 | 1.511 | 2.022 | -2.465 | -1.456 | -1.272 | -0.599 |
| H20 | -0.184 | 1.779 | -3.005 | -1.714 | 1.289 | -0.661 |
| H21 | 0.700 | 1.643 | 0.472 | 1.235 | 0.635 | 0.497 |
| H22 | -0.861 | 3.012 | -0.741 | 0.673 | -1.128 | 0.696 |
| H23 | -1.706 | -0.174 | 1.143 | 0.924 | 0.266 | -0.177 |
| H24 | 1.198 | -0.034 | 2.273 | -0.599 | -0.458 | -0.354 |
| H25 | 0.274 | -2.214 | 3.173 | 0.864 | -1.650 | 0.058 |
| H26 | -1.337 | -1.626 | 2.919 | -0.490 | -0.177 | 0.277 |
| H27 | -0.660 | 0.026 | 4.538 | 1.120 | -2.076 | 0.286 |

**CC(C)/C(=C/B(O)O)C1CC1**

Energy above the relaxed shape: 1.174 eV

| atom | x (Å) | y (Å) | z (Å) | Fx (eV/Å) | Fy (eV/Å) | Fz (eV/Å) |
| --- | --- | --- | --- | --- | --- | --- |
| C1 | -1.798 | 0.320 | 1.668 | 0.003 | -0.008 | 0.022 |
| C2 | -0.309 | 0.415 | 1.344 | 0.007 | -0.013 | 0.011 |
| C3 | 0.228 | 1.814 | 1.642 | -0.019 | 0.006 | -0.002 |
| C4 | -0.026 | 0.015 | -0.095 | -0.024 | 0.026 | -0.033 |
| C5 | -0.581 | 0.719 | -1.104 | 0.089 | -0.110 | 0.128 |
| B6 | -0.455 | 0.546 | -2.636 | -0.130 | 0.159 | -0.594 |
| O7 | -1.165 | 1.449 | -3.390 | -0.071 | 0.093 | 0.134 |
| O8 | 0.313 | -0.436 | -3.211 | 0.232 | -0.313 | -5.513 |
| C9 | 0.863 | -1.144 | -0.328 | -0.019 | 0.027 | 0.017 |
| C10 | 2.031 | -1.422 | 0.593 | 0.021 | 0.005 | 0.022 |
| C11 | 0.846 | -2.334 | 0.605 | 0.003 | -0.028 | -0.003 |
| H12 | -1.977 | 0.568 | 2.716 | 0.004 | -0.002 | -0.013 |
| H13 | -2.371 | 1.014 | 1.054 | -0.005 | -0.001 | 0.001 |
| H14 | -2.178 | -0.684 | 1.483 | 0.002 | 0.009 | -0.007 |
| H15 | 0.212 | -0.278 | 2.008 | -0.013 | 0.008 | -0.009 |
| H16 | 1.292 | 1.881 | 1.421 | 0.016 | 0.002 | -0.003 |
| H17 | -0.287 | 2.559 | 1.036 | 0.004 | 0.001 | -0.003 |
| H18 | 0.076 | 2.066 | 2.692 | -0.002 | -0.001 | 0.006 |
| H19 | -1.219 | 1.549 | -0.811 | -0.009 | 0.017 | -0.032 |
| H20 | -1.084 | 1.342 | -4.338 | 0.035 | -0.045 | 0.009 |
| H21 | 0.306 | -0.431 | -4.455 | -0.117 | 0.165 | 5.918 |
| H22 | 1.034 | -1.380 | -1.365 | 0.002 | -0.001 | -0.029 |
| H23 | 2.175 | -0.768 | 1.441 | -0.004 | -0.011 | -0.022 |
| H24 | 2.941 | -1.771 | 0.130 | -0.002 | 0.001 | -0.002 |
| H25 | 0.945 | -3.308 | 0.151 | 0.000 | 0.009 | -0.002 |
| H26 | 0.189 | -2.298 | 1.461 | -0.003 | 0.004 | -0.001 |

**C=C(CO/C=C\CF)[Si](C)(C)C**

Energy above the relaxed shape: 6.284 eV

| atom | x (Å) | y (Å) | z (Å) | Fx (eV/Å) | Fy (eV/Å) | Fz (eV/Å) |
| --- | --- | --- | --- | --- | --- | --- |
| C1 | -2.065 | 1.019 | -1.331 | -5.631 | -2.429 | -5.028 |
| C2 | -1.249 | 0.740 | -0.406 | 3.113 | 1.878 | 3.879 |
| C3 | -0.409 | 2.003 | -0.076 | 1.688 | -2.475 | 3.129 |
| O4 | 1.116 | 1.386 | -0.124 | -10.005 | 3.361 | 18.149 |
| C5 | 1.503 | 1.351 | -1.166 | 12.748 | -4.393 | -12.582 |
| C6 | 2.696 | 0.764 | -1.498 | 1.200 | 0.312 | 6.992 |
| C7 | 3.674 | 0.414 | -0.191 | -0.096 | -0.680 | -5.990 |
| F8 | 3.946 | -0.960 | -0.222 | -0.176 | -0.148 | 0.428 |
| Si9 | -1.213 | -0.838 | 0.682 | 1.618 | -0.331 | -3.529 |
| C10 | 0.163 | -1.921 | -0.093 | 1.323 | 0.542 | 3.416 |
| C11 | -2.798 | -1.697 | 0.368 | 1.587 | 1.861 | 11.898 |
| C12 | -0.868 | -0.318 | 2.361 | 3.916 | -0.385 | 1.302 |
| H13 | -2.840 | 0.210 | -1.716 | 1.478 | 1.456 | 0.945 |
| H14 | -2.176 | 1.876 | -1.967 | 0.476 | 0.708 | 0.203 |
| H15 | -0.541 | 2.405 | 1.010 | 0.449 | -0.970 | -1.876 |
| H16 | -0.438 | 2.838 | -0.745 | 0.070 | 0.127 | -0.728 |
| H17 | 1.086 | 1.480 | -1.989 | -5.354 | 2.161 | -6.888 |
| H18 | 3.136 | 0.566 | -2.382 | 0.822 | -0.191 | -3.000 |
| H19 | 3.263 | 0.670 | 0.702 | -1.144 | 0.679 | 2.433 |
| H20 | 4.634 | 0.872 | -0.399 | 0.078 | 0.337 | 0.360 |
| H21 | 1.186 | -1.470 | -0.057 | -0.646 | -0.023 | 0.649 |
| H22 | 0.173 | -2.151 | -1.083 | -1.056 | -0.505 | -3.096 |
| H23 | 0.253 | -2.904 | 0.417 | -0.102 | 0.538 | -0.016 |
| H24 | -2.871 | -2.616 | 1.033 | 0.294 | 0.855 | -0.785 |
| H25 | -3.039 | -1.932 | -0.469 | -2.566 | -2.640 | -10.188 |
| H26 | -3.564 | -1.046 | 0.814 | -0.129 | -0.067 | -0.306 |
| H27 | -0.674 | -1.266 | 2.960 | -0.579 | 1.309 | -0.276 |
| H28 | 0.196 | 0.278 | 2.431 | -2.658 | -1.348 | -0.348 |
| H29 | -1.641 | 0.305 | 2.726 | -0.719 | 0.459 | 0.855 |

**C=C[C@@H](CC)OC/C=C\S**

Energy above the relaxed shape: 1.223 eV

| atom | x (Å) | y (Å) | z (Å) | Fx (eV/Å) | Fy (eV/Å) | Fz (eV/Å) |
| --- | --- | --- | --- | --- | --- | --- |
| C1 | 1.758 | 0.746 | 1.748 | -0.091 | 0.030 | -0.890 |
| C2 | 0.669 | -0.026 | 1.589 | -0.048 | 0.571 | 2.869 |
| C3 | 0.020 | -0.298 | 0.320 | 0.848 | -5.526 | -0.224 |
| C4 | -0.001 | -1.944 | 0.018 | 4.008 | 2.293 | 4.018 |
| C5 | 1.461 | -2.480 | -0.103 | 1.706 | 2.120 | 0.019 |
| O6 | -1.294 | -0.042 | 0.274 | -3.033 | 1.231 | -0.019 |
| C7 | -1.584 | 1.346 | 0.316 | 1.564 | 0.809 | -0.352 |
| C8 | -0.869 | 2.113 | -0.802 | -0.219 | 1.121 | -0.612 |
| C9 | -1.045 | 1.890 | -2.122 | 0.082 | -0.185 | 0.597 |
| S10 | -1.985 | 0.567 | -2.795 | 0.096 | 0.680 | -1.256 |
| H11 | 2.143 | 0.958 | 2.755 | 0.048 | -0.046 | -0.776 |
| H12 | 2.222 | 1.165 | 0.811 | -0.228 | -0.308 | 1.346 |
| H13 | 0.147 | -0.392 | 2.536 | 0.656 | 0.291 | -1.410 |
| H14 | 0.565 | 0.100 | -0.468 | 0.985 | 1.124 | -1.636 |
| H15 | -0.516 | -2.148 | -0.821 | -1.939 | -0.419 | -2.783 |
| H16 | -0.446 | -2.411 | 0.914 | -0.088 | 0.190 | -0.517 |
| H17 | 2.126 | -1.982 | -0.922 | -1.595 | -0.612 | 0.989 |
| H18 | 2.127 | -2.265 | 0.818 | -1.448 | -0.637 | -1.109 |
| H19 | 1.445 | -3.517 | -0.343 | 0.158 | -0.865 | 0.092 |
| H20 | -1.144 | 1.749 | 1.233 | -0.577 | 0.035 | 0.223 |
| H21 | -2.660 | 1.474 | 0.269 | -0.062 | -0.073 | 0.044 |
| H22 | -0.258 | 3.021 | -0.557 | -0.599 | -1.088 | 0.035 |
| H23 | -0.576 | 2.515 | -2.887 | -0.169 | -0.209 | 0.335 |
| H24 | -2.076 | -0.153 | -1.717 | -0.057 | -0.528 | 1.018 |